# Computed proton affinities (isolated molecules, 298.15 K, from a machine-learned potential, ±0.6 kcal/mol)

## Nc1cccc2ccc(-c3ccccc3)cc12

ion formed: atom, proton affinity (kcal/mol)
[NH3+]c1cccc2ccc(-c3ccccc3)cc12: N, 214.4

## Nc1cccc2ccc(Br)cc12

[NH3+]c1cccc2ccc(Br)cc12: N, 210.1